Conformers, calculated (gas phase, atoms numbered as in the SMILES, hydrogens last, machine-learned potential, ±0.1 kcal/mol):

OB(O)N1CC[C@@H]2CNC[C@@H]3CCC[C@]231:

conformer: shape | relative energy (kcal/mol)
- 1: H16-O1-B2-O3 3°; O1-B2-O3-H17 2°; O1-B2-N4-C5 -176°; C6 on C7 equatorial; C12 on C11 equatorial; C14 on C15 axial; N4 on C15 equatorial | 0.00
- 2: H16-O1-B2-O3 0°; O1-B2-O3-H17 -1°; O1-B2-N4-C5 -2° | 0.33
- 3: H16-O1-B2-O3 -2°; O1-B2-O3-H17 0°; O1-B2-N4-C5 179° | 1.09
- 4: H16-O1-B2-O3 -1°; O1-B2-O3-H17 0°; O1-B2-N4-C5 173° | 2.30
- 5: H16-O1-B2-O3 -2°; O1-B2-O3-H17 1°; O1-B2-N4-C5 173° | 2.88

OB(O)N1CC[C@@H]2CNC[C@H]3CCC[C@@]321:

- 1: H16-O1-B2-O3 1°; O1-B2-O3-H17 -175°; O1-B2-N4-C5 18° | 0.00
- 2: H16-O1-B2-O3 5°; O1-B2-O3-H17 2°; O1-B2-N4-C5 -164° | 1.46
- 3: H16-O1-B2-O3 3°; O1-B2-O3-H17 5°; O1-B2-N4-C5 16° | 1.55

OB(O)N1CC[C@@H]2CNC[C@H]3CCC[C@]321:

- 1: H16-O1-B2-O3 0°; O1-B2-O3-H17 1°; O1-B2-N4-C5 7°; C6 on C7 equatorial; C12 on C11 axial; C14 on C15 equatorial; N4 on C15 axial | 0.00
- 2: H16-O1-B2-O3 3°; O1-B2-O3-H17 1°; O1-B2-N4-C5 -171°; C6 on C7 equatorial; C12 on C11 axial; C14 on C15 equatorial; N4 on C15 axial | 0.38
- 3: H16-O1-B2-O3 -179°; O1-B2-O3-H17 1°; O1-B2-N4-C5 8° | 1.71

OB(O)N1CCCC1:

- 1: H9-O1-B2-O3 -178°; O1-B2-O3-H10 0°; O1-B2-N4-C5 1° | 0.00
- 2: H9-O1-B2-O3 0°; O1-B2-O3-H10 -177°; O1-B2-N4-C5 -1° | 1.48
- 3: H9-O1-B2-O3 0°; O1-B2-O3-H10 1°; O1-B2-N4-C5 0° | 1.91